Relaxed molecules: calculated positions (Å); atoms in the order of the SMILES, hydrogens last

## N#CC/C=C/c1ccc(C(F)(F)F)cc1

Positions:
N1 -1.779 3.375 3.430
C2 -0.725 3.323 2.959
C3 0.597 3.234 2.342
C4 0.724 2.089 1.374
C5 -0.249 1.219 1.094
C6 -0.148 0.094 0.157
C7 -1.326 -0.517 -0.281
C8 -1.293 -1.575 -1.177
C9 -0.069 -2.041 -1.644
C10 -0.034 -3.218 -2.572
F11 1.101 -3.271 -3.274
F12 -0.134 -4.376 -1.903
F13 -1.046 -3.191 -3.446
C14 1.115 -1.455 -1.208
C15 1.073 -0.396 -0.315
H16 1.339 3.139 3.136
H17 0.801 4.179 1.838
H18 1.690 2.015 0.891
H19 -1.213 1.344 1.575
H20 -2.278 -0.153 0.083
H21 -2.211 -2.033 -1.516
H22 2.063 -1.827 -1.567
H23 2.002 0.039 0.028

Bonds of each atom but hydrogen, with their lengths:
N1: C2 1.156
C2: N1 1.156, C3 1.462
C3: C2 1.462, C4 1.505, H16 1.091, H17 1.090
C4: C3 1.505, C5 1.335, H18 1.083
C5: C4 1.335, C6 1.468, H19 1.085
C6: C5 1.468, C7 1.397, C15 1.398
C7: C6 1.397, C8 1.387, H20 1.082
C8: C7 1.387, C9 1.390, H21 1.080
C9: C8 1.390, C10 1.499, C14 1.391
C10: C9 1.499, F11 1.336, F12 1.341, F13 1.337
F11: C10 1.336
F12: C10 1.341
F13: C10 1.337
C14: C9 1.391, C15 1.386, H22 1.080
C15: C6 1.398, C14 1.386, H23 1.082

C4=C5 E: C3 and C6 on opposite sides

## C/N=C(\CCN)SC

Positions:
C1 -2.044 -0.344 -0.824
N2 -0.715 0.161 -1.158
C3 0.289 -0.288 -0.523
C4 0.305 -1.291 0.606
C5 0.522 -0.615 1.958
N6 -0.542 0.355 2.211
S7 1.908 0.304 -0.915
C8 1.519 1.489 -2.205
H9 -2.137 -1.402 -1.082
H10 -2.775 0.208 -1.409
H11 -2.274 -0.224 0.235
H12 1.113 -2.004 0.431
H13 -0.636 -1.836 0.621
H14 1.524 -0.177 1.983
H15 0.475 -1.377 2.735
H16 -0.450 1.137 1.571
H17 -0.450 0.736 3.142
H18 0.996 0.994 -3.016
H19 0.898 2.288 -1.811
H20 2.472 1.885 -2.550

Bonds of each atom but hydrogen, with their lengths:
C1: N2 1.460, H9 1.093, H10 1.087, H11 1.090
N2: C1 1.460, C3 1.270
C3: N2 1.270, C4 1.510, S7 1.768
C4: C3 1.510, C5 1.527, H12 1.092, H13 1.088
C5: C4 1.527, N6 1.462, H14 1.094, H15 1.089
N6: C5 1.462, H16 1.015, H17 1.010
S7: C3 1.768, C8 1.794
C8: S7 1.794, H18 1.085, H19 1.086, H20 1.088

N2=C3 E: C1 and S7 on opposite sides

## CC(C)BCc1ccc(F)cc1

Positions:
C1 1.444 1.420 1.375
C2 1.231 -0.090 1.465
C3 1.620 -0.595 2.868
B4 -0.260 -0.521 1.258
C5 -0.690 -1.657 0.270
C6 -0.903 -0.757 -0.931
C7 0.127 -0.522 -1.846
C8 -0.045 0.349 -2.915
C9 -1.260 0.995 -3.052
F10 -1.435 1.836 -4.085
C11 -2.299 0.805 -2.160
C12 -2.108 -0.068 -1.097
H13 2.478 1.685 1.607
H14 1.216 1.796 0.377
H15 0.796 1.941 2.082
H16 1.884 -0.586 0.740
H17 1.012 -0.112 3.634
H18 2.665 -0.362 3.076
H19 1.493 -1.674 2.967
H20 -1.115 0.083 1.840
H21 -1.614 -2.171 0.525
H22 0.091 -2.385 0.055
H23 1.071 -1.037 -1.727
H24 0.740 0.525 -3.636
H25 -3.230 1.333 -2.302
H26 -2.909 -0.227 -0.388

Bonds of each atom but hydrogen, with their lengths:
C1: C2 1.528, H13 1.092, H14 1.091, H15 1.091
C2: C1 1.528, C3 1.541, B4 1.566, H16 1.095
C3: C2 1.541, H17 1.091, H18 1.091, H19 1.091
B4: C2 1.566, C5 1.566, H20 1.198
C5: B4 1.566, C6 1.516, H21 1.088, H22 1.089
C6: C5 1.516, C7 1.398, C12 1.398
C7: C6 1.398, C8 1.390, H23 1.082
C8: C7 1.390, C9 1.383, H24 1.080
C9: C8 1.383, F10 1.344, C11 1.382
F10: C9 1.344
C11: C9 1.382, C12 1.389, H25 1.080
C12: C6 1.398, C11 1.389, H26 1.081

## Cc1ccc(/C=N\Cc2ccco2)cc1

Positions:
C1 0.372 4.393 0.500
C2 0.390 2.922 0.805
C3 0.886 2.440 2.013
C4 0.876 1.079 2.294
C5 0.396 0.159 1.362
C6 0.419 -1.273 1.740
N7 0.665 -2.315 1.047
C8 1.024 -2.189 -0.356
C9 -0.146 -2.519 -1.214
C10 -1.450 -2.783 -0.951
C11 -2.075 -3.015 -2.222
C12 -1.101 -2.871 -3.151
O13 0.087 -2.566 -2.555
C14 -0.120 0.640 0.155
C15 -0.122 2.002 -0.113
H16 -0.648 4.778 0.511
H17 0.788 4.592 -0.487
H18 0.950 4.952 1.233
H19 1.278 3.135 2.744
H20 1.254 0.724 3.244
H21 0.220 -1.458 2.796
H22 1.815 -2.914 -0.553
H23 1.409 -1.198 -0.620
H24 -1.899 -2.819 0.025
H25 -3.104 -3.259 -2.412
H26 -1.081 -2.949 -4.221
H27 -0.550 -0.045 -0.563
H28 -0.530 2.357 -1.050

Bonds of each atom but hydrogen, with their lengths:
C1: C2 1.502, H16 1.090, H17 1.089, H18 1.088
C2: C1 1.502, C3 1.392, C15 1.397
C3: C2 1.392, C4 1.390, H19 1.082
C4: C3 1.390, C5 1.395, H20 1.082
C5: C4 1.395, C6 1.481, C14 1.398
C6: C5 1.481, N7 1.275, H21 1.090
N7: C6 1.275, C8 1.454
C8: N7 1.454, C9 1.488, H22 1.091, H23 1.095
C9: C8 1.488, C10 1.356, O13 1.362
C10: C9 1.356, C11 1.435, H24 1.075
C11: C10 1.435, C12 1.354, H25 1.074
C12: C11 1.354, O13 1.364, H26 1.073
O13: C9 1.362, C12 1.364
C14: C5 1.398, C15 1.388, H27 1.082
C15: C2 1.397, C14 1.388, H28 1.082

C6=N7 Z: C5 and C8 on the same side

## CP(C)C1=C[C@H]2C=CC[C@@H]1C2

Positions:
C1 2.040 1.023 -1.627
P2 1.410 -0.706 -1.654
C3 0.241 -0.532 -3.067
C4 0.225 -0.679 -0.286
C5 0.111 -1.680 0.603
C6 -0.968 -1.354 1.622
C7 -0.330 -0.524 2.716
C8 0.035 0.736 2.458
C9 -0.172 1.380 1.111
C10 -0.781 0.410 0.081
C11 -1.860 -0.423 0.787
H12 2.672 1.173 -0.753
H13 2.650 1.181 -2.515
H14 1.235 1.761 -1.620
H15 -0.332 -1.451 -3.176
H16 0.813 -0.377 -3.981
H17 -0.446 0.305 -2.937
H18 0.748 -2.553 0.645
H19 -1.481 -2.226 2.022
H20 -0.147 -0.965 3.687
H21 0.509 1.332 3.228
H22 0.782 1.775 0.751
H23 -0.833 2.244 1.227
H24 -1.155 0.963 -0.781
H25 -2.534 0.176 1.401
H26 -2.436 -0.994 0.060

Bonds of each atom but hydrogen, with their lengths:
C1: P2 1.840, H12 1.089, H13 1.089, H14 1.092
P2: C1 1.840, C3 1.842, C4 1.810
C3: P2 1.842, H15 1.088, H16 1.089, H17 1.091
C4: P2 1.810, C5 1.344, C10 1.527
C5: C4 1.344, C6 1.519, H18 1.082
C6: C5 1.519, C7 1.514, C11 1.536, H19 1.088
C7: C6 1.514, C8 1.337, H20 1.082
C8: C7 1.337, C9 1.507, H21 1.083
C9: C8 1.507, C10 1.540, H22 1.093, H23 1.094
C10: C4 1.527, C9 1.540, C11 1.535, H24 1.090
C11: C6 1.536, C10 1.535, H25 1.091, H26 1.089

## COC(=O)/C=N/C(=O)Cc1ccc(F)cc1

Positions:
C1 -0.408 1.355 4.354
O2 0.092 0.579 3.256
C3 -0.852 -0.006 2.529
O4 -2.039 0.089 2.721
C5 -0.309 -0.831 1.403
N6 0.934 -1.016 1.251
C7 1.369 -1.829 0.183
O8 1.308 -3.031 0.225
C9 1.951 -1.042 -0.973
C10 0.843 -0.337 -1.715
C11 0.050 -1.046 -2.618
C12 -1.008 -0.431 -3.276
C13 -1.262 0.903 -3.012
F14 -2.281 1.505 -3.643
C15 -0.500 1.638 -2.122
C16 0.554 1.004 -1.474
H17 -0.971 0.722 5.034
H18 -1.054 2.149 3.988
H19 0.468 1.763 4.842
H20 -1.076 -1.257 0.757
H21 2.665 -0.317 -0.583
H22 2.468 -1.749 -1.615
H23 0.261 -2.090 -2.808
H24 -1.626 -0.965 -3.981
H25 -0.734 2.677 -1.948
H26 1.159 1.564 -0.773

Bonds of each atom but hydrogen, with their lengths:
C1: O2 1.434, H17 1.086, H18 1.087, H19 1.083
O2: C1 1.434, C3 1.327
C3: O2 1.327, O4 1.206, C5 1.498
O4: C3 1.206
C5: C3 1.498, N6 1.266, H20 1.090
N6: C5 1.266, C7 1.411
C7: N6 1.411, O8 1.204, C9 1.515
O8: C7 1.204
C9: C7 1.515, C10 1.508, H21 1.090, H22 1.086
C10: C9 1.508, C11 1.395, C16 1.393
C11: C10 1.395, C12 1.389, H23 1.082
C12: C11 1.389, C13 1.383, H24 1.079
C13: C12 1.383, F14 1.341, C15 1.383
F14: C13 1.341
C15: C13 1.383, C16 1.390, H25 1.079
C16: C10 1.393, C15 1.390, H26 1.082

C5=N6 E: C3 and C7 on opposite sides